Calculated positions (Å) and forces (kcal/mol/Å, ±0.2), one bond to hydrogen stretched or pressed. Atoms in the order of the SMILES, hydrogens last

molecule                      bond     relaxed length (Å)  length (Å)  force on H, away from its neighbour (kcal/mol/Å)  energy above the relaxed shape (kcal/mol)
C=C[C@@H]1CC[C@@H](B(O)O)CC1  C10–H24  1.093               1.312       -87.1                                             11.8
C=CCC[C@H](O)C=C              C3–H13   1.091               1.004       83.8                                              3.3

**C=C[C@@H]1CC[C@@H](B(O)O)CC1**

atom  x (Å)   y (Å)   z (Å)   Fx (kcal/mol/Å)  Fy (kcal/mol/Å)  Fz (kcal/mol/Å)
C1    2.157   3.092   1.046   0.7              0.4              0.1
C2    0.974   2.533   0.798   -0.4             -1.0             0.2
C3    0.770   1.111   0.377   0.1              -0.4             -1.1
C4    0.120   1.041   -1.006  0.0              0.0              -0.3
C5    -0.132  -0.399  -1.439  1.8              0.7              0.7
C6    -0.986  -1.167  -0.427  -3.7             -1.6             3.9
B7    -1.291  -2.667  -0.848  -1.0             -1.4             0.8
O8    -0.845  -3.225  -2.008  0.0              -0.2             -0.1
O9    -2.028  -3.507  -0.066  -0.3             0.3              -1.1
C10   -0.337  -1.086  0.963   -42.7            -31.4            48.8
C11   -0.088  0.355   1.395   -3.0             -2.4             4.2
H12   3.075   2.524   0.956   -0.4             0.1              0.0
H13   2.241   4.127   1.343   0.0              -0.4             0.0
H14   0.073   3.131   0.897   -0.2             0.2              0.0
H15   1.750   0.623   0.323   0.4              0.0              -0.1
H16   0.752   1.555   -1.733  0.0              0.0              -0.2
H17   -0.832  1.580   -0.975  -0.1             0.0              0.0
H18   0.835   -0.905  -1.551  0.1              0.1              -0.2
H19   -0.611  -0.402  -2.423  -0.2             -0.4             0.7
H20   -1.955  -0.651  -0.358  0.3              -0.2             -0.1
H21   -0.330  -2.614  -2.533  0.3              0.2              -0.4
H22   -2.325  -3.092  0.743   0.8              0.3              0.1
H23   0.617   -1.624  0.945   -2.7             -2.5             3.5
H24   -1.082  -1.687  1.861   50.3             39.7             -59.0
H25   0.398   0.383   2.372   -0.4             0.0              -0.5
H26   -1.047  0.873   1.497   0.1              0.0              0.0

**C=CCC[C@H](O)C=C**

atom  x (Å)   y (Å)   z (Å)   Fx (kcal/mol/Å)  Fy (kcal/mol/Å)  Fz (kcal/mol/Å)
C1    -1.977  -1.408  -0.938  0.1              0.5              1.1
C2    -1.816  -0.862  0.267   -0.3             -1.9             1.6
C3    -1.386  0.551   0.513   -10.1            -37.0            68.4
C4    -0.101  0.641   1.335   -0.2             -0.4             2.2
C5    1.107   0.052   0.628   0.4              -0.3             0.0
O6    2.181   0.116   1.568   0.1              0.0              0.1
C7    1.463   0.802   -0.618  -0.5             -1.0             -0.7
C8    1.517   0.243   -1.826  0.0              0.9              0.9
H9    -2.291  -2.436  -1.054  0.0              0.1              -0.1
H10   -1.801  -0.835  -1.839  0.0              0.2              -0.5
H11   -1.994  -1.471  1.149   0.0              -0.1             -0.4
H12   -2.177  1.073   1.055   0.1              -0.7             1.4
H13   -1.269  1.022   -0.366  10.1             39.3             -73.3
H14   -0.223  0.111   2.282   0.4              0.2              -0.1
H15   0.117   1.683   1.579   0.0              -0.3             -0.3
H16   0.901   -0.991  0.366   0.0              0.2              -0.1
H17   2.974   -0.192  1.125   -0.1             0.0              0.1
H18   1.694   1.853   -0.485  0.2              0.5              0.0
H19   1.785   0.814   -2.703  0.0              0.1              -0.3
H20   1.285   -0.805  -1.964  -0.1             -0.5             0.0